# Isomers, calculated (gas phase, 298.15 K)

## C12H14F3NO (±1.1 kJ/mol)

isomer: enthalpy above the lowest of these (kJ/mol)
- CO/C(CCc1ccccc1)=N\CC(F)(F)F: 19
- CO/C(CCc1ccccc1)=N/CC(F)(F)F: 0

## C12H15NO (±1 kJ/mol)

- CC(C)[C@H]1C(=O)N[C@H]1c1ccccc1: 4
- CC(C)[C@H]1C(=O)N[C@@H]1c1ccccc1: 0

## C12H19NO2Si (±3 kJ/mol)

- Cc1ccc([C@H](N[Si](C)(C)C)C(=O)O)cc1: 0
- C[Si](C)(C)N[C@H](Cc1ccccc1)C(=O)O: 0

## C10H11FN2O2 (±1 kJ/mol)

- CN(/C=C\c1ccc(F)cc1)C[N+](=O)[O-]: 13
- CN(/C=C/c1ccc(F)cc1)C[N+](=O)[O-]: 0

## C8H11Br (±0.8 kJ/mol)

- C#CC[C@H]1CC[C@@H](Br)C1: 3
- C#CC[C@H]1CC[C@H](Br)C1: 0

## C8H12OS (±1.9 kJ/mol)

- C=CO[C@H](/C=C\S)C1CC1: 70
- C=CC[C@H](C=C)O/C=C\S: 49
- C=C/C=C/[C@H](OC=C)SC: 39
- C=CO[C@H](S)/C=C/C(=C)C: 24
- O=C[C@H](S)/C=C/C1CCC1: 0

## C16H22O (±1.1 kJ/mol)

- CC(C)(C)[C@H]1CCC(=O)[C@H](c2ccccc2)C1: 1
- CC(C)(C)[C@H]1CCC(=O)[C@@H](c2ccccc2)C1: 0

## C14H20F2N2O2S (±1.3 kJ/mol)

- CCOc1c[nH]c(CC(=O)[C@H]2NC[C@@H](C(F)F)C[C@@H]2S)c1: 5
- CCOc1c[nH]c(CC(=O)[C@H]2NC[C@H](C(F)F)C[C@@H]2S)c1: 1
- CCOc1c[nH]c(CC(=O)[C@H]2NC[C@H](C(F)F)C[C@H]2S)c1: 0
- CCOc1c[nH]c(CC(=O)[C@H]2NC[C@@H](C(F)F)C[C@H]2S)c1: 0